# Isomers (computed, isolated molecules, 298.15 K)

## C13H17NO2 (±0.7 kcal/mol)

isomer: enthalpy above the lowest of these (kcal/mol)
- CC(=O)[C@@H](NC(=O)c1ccccc1)C(C)C: 0.0
- COC(=O)[C@@H](c1ccccc1)[C@@H]1CCCN1: 15.2
- COc1ccc([C@@H]2CC[C@@H](CN)C2=O)cc1: 26.7
- CC(C)(C)[C@@](O)(C#N)COc1ccccc1: 29.1
- N[C@@H](C(=O)OCCc1ccccc1)C1CC1: 30.8
- C=C[C@@H](CO)OC/C=C/c1ccc(N)cc1: 52.5

## C8H13FO (±0.2 kcal/mol)

- OCC/C(=C\CF)C1CC1: 0.0
- OCC/C(=C/CF)C1CC1: 1.3

## C6H8F4 (±0.5 kcal/mol)

- F[C@@H]1CC[C@@H](C(F)(F)F)C1: 0.0
- F[C@@H]1CCC[C@H]1C(F)(F)F: 1.5
- C[C@@]1(C(F)(F)F)CC[C@H]1F: 17.8

## C13H24OS2 (±0.3 kcal/mol)

- CCO[C@@]12CC[C@@H](CC)S[C@@H]1[C@@H](C)[C@H](S)C2: 0.0
- CCO[C@@]12CC[C@@H](CC)S[C@@H]1[C@H](C)[C@@H](S)C2: 0.6
- CCO[C@@]12CC[C@@H](CC)S[C@@H]1[C@@H](C)[C@@H](S)C2: 2.0
- CCO[C@@]12CC[C@@H](CC)S[C@H]1[C@@H](C)[C@H](S)C2: 2.1

## C3H8BrO3P (±0.4 kcal/mol)

- CO[P@@](C)(=O)OCBr: 0.0
- COP(=O)(CBr)OC: 6.8
- COP(OC)OCBr: 36.7

## C3H4BNO2 (±0.3 kcal/mol)

- N#C/C=C\B(O)O: 0.0
- C#CCB[N+](=O)[O-]: 158.4

## C11H10N4O4S (±0.3 kcal/mol)

- C=C[C@@H](C(=O)OC)C(=O)N(C#C[C@H]1CS1)c1nnno1: 0.0
- C=C[C@@H](C(=O)OC)C(=O)N(C#C[C@@H]1CS1)c1nnno1: 0.8

## C10H22N2S (±0.2 kcal/mol)

- CN[C@@]1(SC)CCCC[C@@]1(C)CN: 0.0
- CN[C@@]1(SC)CCCC[C@]1(C)CN: 0.1